# Computed heats of reaction (gas phase, 298.15 K, from a machine-learned potential, ±2 kJ/mol)

reaction: heat of reaction (kJ/mol) | Gibbs energy of reaction (kJ/mol)
COCC(O)CC#N + methane, C → CCOC + N#CCCO: 31 | 21
COCC(O)CC#N → COC=CCC#N + water, O: 41 | -5
COCC(O)CC#N + chlorine, ClCl → COCC(O)C(Cl)C#N + hydrogen chloride, Cl: -95 | -93
COCC(O)CC#N + chlorine, ClCl → COCC(O)(Cl)CC#N + hydrogen chloride, Cl: -132 | -129
COCC(O)CC(N)=O + methane, C → CCC(N)=O + COCCO: 35 | 21
COCC(O)CC(N)=O + chlorine, ClCl → COC(Cl)C(O)CC(N)=O + hydrogen chloride, Cl: -141 | -138
COCC(O)CC(N)=O → COC=CCC(N)=O + water, O: 42 | -7
COCC(O)CC(N)=O + chlorine, ClCl → NC(=O)CC(O)COCCl + hydrogen chloride, Cl: -131 | -128
COCC(O)CC1CC1 + methane, C → ethylcyclopropane, CCC1CC1 + COCCO: 29 | 20
COCC(O)CC1CC1 → COC=CCC1CC1 + water, O: 38 | -9
COCC(O)CC1CC1 + methane, C → CCOC + (2-hydroxyethyl)cyclopropane, OCCC1CC1: 31 | 23
COCC(O)CC1CC1 + chlorine, ClCl → COCC(O)C(Cl)C1CC1 + hydrogen chloride, Cl: -130 | -126
COCC(O)CS + methane, C → CC(O)CS + dimethyl ether, COC: 21 | 15
COCC(O)CS → COC=CCS + water, O: 36 | -11
COCC(O)CS → COCC(=O)CS + hydrogen, [H][H]: 76 | 38
COCC(O)CS + methane, C → COCC(C)O + methanethiol, CS: 14 | 5